## Computed interaction energies (gas phase, molecules kept rigid in the shapes that they have in contact, zero with the same shapes far apart, machine-learned potential, ±0.4 kJ/mol)

### dimethyl disulfide (CSSC) and bromine (BrBr), S···Br

| distance (Å) | energy (kJ/mol) |
| --- | --- |
| 2.44 | -13 |
| 2.64 | -28 |
| 2.84 | -32 |
| 3.04 | -30 |
| 3.24 | -26 |
| 3.54 | -19 |
| 3.84 | -14 |
| 4.34 | -8 |
| 4.84 | -4 |
| 5.84 | -1 |
| 6.84 | 0 |
| 8.84 | 0 |

### N=C(N)CCF and acetamide (CC(N)=O), N···H

| distance (Å) | energy (kJ/mol) |
| --- | --- |
| 1.55 | -24 |
| 1.75 | -47 |
| 1.95 | -52 |
| 2.15 | -49 |
| 2.35 | -43 |
| 2.65 | -34 |
| 2.95 | -26 |
| 3.45 | -16 |
| 3.95 | -10 |
| 4.95 | -5 |
| 5.95 | -3 |
| 7.95 | -1 |

### NC(=O)CO[SiH3] and acetaldehyde (CC=O), O···C

| distance (Å) | energy (kJ/mol) |
| --- | --- |
| 2.41 | -19 |
| 2.61 | -31 |
| 2.81 | -34 |
| 3.01 | -32 |
| 3.21 | -29 |
| 3.51 | -23 |
| 3.81 | -18 |
| 4.31 | -11 |
| 4.81 | -8 |
| 5.81 | -4 |
| 6.81 | -2 |
| 8.81 | -1 |